**Bond strengths (computed, gas phase, 298.15 K, some bonds left out, ±2 kJ/mol)**

COC(=O)C1CCN(C(=O)O)C1:

| bond | radicals formed | bond dissociation enthalpy (kJ/mol) |
| --- | --- | --- |
| C-O | [CH3] + [O]C(=O)C1CCN(C(=O)O)C1 | 369.5 |
| C-O | C[O] + O=[C]C1CCN(C(=O)O)C1 | 422.3 |
| C-C | CO[C]=O + O=C(O)N1C[CH]CC1 | 384.4 |
| C-N | COC(=O)C1CC[N]C1 + O=[C]O | 400.4 |
| C-O | COC(=O)C1CCN([C]=O)C1 + [OH] | 456.7 |
| C-H | [CH2]OC(=O)C1CCN(C(=O)O)C1 + [H] | 417.2 |
| C-H | COC(=O)[C]1CCN(C(=O)O)C1 + [H] | 382.8 |
| C-H | COC(=O)C1[CH]CN(C(=O)O)C1 + [H] | 417.6 |
| C-H | COC(=O)C1C[CH]N(C(=O)O)C1 + [H] | 388.5 |
| O-H | COC(=O)C1CCN(C([O])=O)C1 + [H] | 457.0 |
| C-H | COC(=O)C1[CH]N(C(=O)O)CC1 + [H] | 384.4 |

COC(=O)C1CCN(C(=O)OC)C1:

| bond | radicals formed | bond dissociation enthalpy (kJ/mol) |
| --- | --- | --- |
| C-O | [CH3] + COC(=O)N1CCC(C([O])=O)C1 | 368.4 |
| C-O | C[O] + COC(=O)N1CCC([C]=O)C1 | 421.7 |
| C-C | CO[C]=O + COC(=O)N1C[CH]CC1 | 384.4 |
| C-N | COC(=O)C1CC[N]C1 + CO[C]=O | 400.6 |
| C-O | COC(=O)C1CCN([C]=O)C1 + C[O] | 415.4 |
| C-O | COC(=O)C1CCN(C([O])=O)C1 + [CH3] | 361.8 |
| C-H | [CH2]OC(=O)C1CCN(C(=O)OC)C1 + [H] | 416.9 |
| C-H | COC(=O)[C]1CCN(C(=O)OC)C1 + [H] | 381.6 |
| C-H | COC(=O)C1[CH]CN(C(=O)OC)C1 + [H] | 416.8 |
| C-H | COC(=O)C1C[CH]N(C(=O)OC)C1 + [H] | 387.6 |
| C-H | [CH2]OC(=O)N1CCC(C(=O)OC)C1 + [H] | 414.2 |
| C-H | COC(=O)C1[CH]N(C(=O)OC)CC1 + [H] | 383.2 |

COC(=O)C1CCN(C(C)(C)C)C1:

| bond | radicals formed | bond dissociation enthalpy (kJ/mol) |
| --- | --- | --- |
| C-O | [CH3] + CC(C)(C)N1CCC(C([O])=O)C1 | 361.9 |
| C-O | C[O] + CC(C)(C)N1CCC([C]=O)C1 | 418.2 |
| C-C | CO[C]=O + CC(C)(C)N1C[CH]CC1 | 382.0 |
| C-N | COC(=O)C1CC[N]C1 + C[C](C)C | 312.5 |
| C-C | COC(=O)C1CCN([C](C)C)C1 + [CH3] | 338.5 |
| C-H | [CH2]OC(=O)C1CCN(C(C)(C)C)C1 + [H] | 415.5 |
| C-H | COC(=O)[C]1CCN(C(C)(C)C)C1 + [H] | 374.5 |
| C-H | COC(=O)C1[CH]CN(C(C)(C)C)C1 + [H] | 413.5 |
| C-H | COC(=O)C1C[CH]N(C(C)(C)C)C1 + [H] | 377.0 |
| C-H | [CH2]C(C)(C)N1CCC(C(=O)OC)C1 + [H] | 426.2 |
| C-H | COC(=O)C1[CH]N(C(C)(C)C)CC1 + [H] | 369.2 |

COC(=O)C1CCN(C(F)(F)F)C1:

| bond | radicals formed | bond dissociation enthalpy (kJ/mol) |
| --- | --- | --- |
| C-O | [CH3] + [O]C(=O)C1CCN(C(F)(F)F)C1 | 370.6 |
| C-O | C[O] + O=[C]C1CCN(C(F)(F)F)C1 | 423.2 |
| C-C | CO[C]=O + FC(F)(F)N1C[CH]CC1 | 378.4 |
| C-N | COC(=O)C1CC[N]C1 + F[C](F)F | 392.9 |
| C-F | COC(=O)C1CCN([C](F)F)C1 + [F] | 523.5 |
| C-H | [CH2]OC(=O)C1CCN(C(F)(F)F)C1 + [H] | 417.0 |
| C-H | COC(=O)[C]1CCN(C(F)(F)F)C1 + [H] | 376.3 |
| C-H | COC(=O)C1[CH]CN(C(F)(F)F)C1 + [H] | 411.9 |
| C-H | COC(=O)C1C[CH]N(C(F)(F)F)C1 + [H] | 393.2 |
| C-H | COC(=O)C1[CH]N(C(F)(F)F)CC1 + [H] | 387.6 |

COC(=O)C1CCN(C(N)=O)C1:

| bond | radicals formed | bond dissociation enthalpy (kJ/mol) |
| --- | --- | --- |
| C-O | [CH3] + NC(=O)N1CCC(C([O])=O)C1 | 369.6 |
| C-O | C[O] + NC(=O)N1CCC([C]=O)C1 | 422.2 |
| C-C | CO[C]=O + NC(=O)N1C[CH]CC1 | 385.8 |
| C-N | COC(=O)C1CC[N]C1 + N[C]=O | 371.7 |
| C-N | COC(=O)C1CCN([C]=O)C1 + [NH2] | 406.1 |
| C-H | [CH2]OC(=O)C1CCN(C(N)=O)C1 + [H] | 418.7 |
| C-H | COC(=O)[C]1CCN(C(N)=O)C1 + [H] | 383.2 |
| C-H | COC(=O)C1[CH]CN(C(N)=O)C1 + [H] | 419.6 |
| C-H | COC(=O)C1C[CH]N(C(N)=O)C1 + [H] | 384.7 |
| N-H | COC(=O)C1CCN(C([NH])=O)C1 + [H] | 453.6 |
| C-H | COC(=O)C1[CH]N(C(N)=O)CC1 + [H] | 383.6 |

COC(=O)C1CCN(C2CC2)C1:

| bond | radicals formed | bond dissociation enthalpy (kJ/mol) |
| --- | --- | --- |
| C-O | [CH3] + [O]C(=O)C1CCN(C2CC2)C1 | 363.2 |
| C-O | C[O] + O=[C]C1CCN(C2CC2)C1 | 418.9 |
| C-C | CO[C]=O + [CH]1CCN(C2CC2)C1 | 382.4 |
| C-N | COC(=O)C1CC[N]C1 + [CH]1CC1 | 371.3 |
| C-H | [CH2]OC(=O)C1CCN(C2CC2)C1 + [H] | 415.7 |
| C-H | COC(=O)[C]1CCN(C2CC2)C1 + [H] | 376.2 |
| C-H | COC(=O)C1[CH]CN(C2CC2)C1 + [H] | 412.7 |
| C-H | COC(=O)C1C[CH]N(C2CC2)C1 + [H] | 385.1 |
| C-H | COC(=O)C1CCN([C]2CC2)C1 + [H] | 418.8 |
| C-H | COC(=O)C1CCN(C2[CH]C2)C1 + [H] | 457.9 |
| C-H | COC(=O)C1[CH]N(C2CC2)CC1 + [H] | 378.8 |

COC(=O)C1CCN(Cl)C1:

| bond | radicals formed | bond dissociation enthalpy (kJ/mol) |
| --- | --- | --- |
| C-O | [CH3] + [O]C(=O)C1CCN(Cl)C1 | 368.5 |
| C-O | C[O] + O=[C]C1CCN(Cl)C1 | 422.5 |
| C-C | CO[C]=O + ClN1C[CH]CC1 | 381.5 |
| Cl-N | COC(=O)C1CC[N]C1 + [Cl] | 231.9 |
| C-H | [CH2]OC(=O)C1CCN(Cl)C1 + [H] | 416.7 |
| C-H | COC(=O)[C]1CCN(Cl)C1 + [H] | 379.0 |
| C-H | COC(=O)C1[CH]CN(Cl)C1 + [H] | 413.7 |

COC(=O)C1CCN(N)C1:

| bond | radicals formed | bond dissociation enthalpy (kJ/mol) |
| --- | --- | --- |
| C-O | [CH3] + NN1CCC(C([O])=O)C1 | 367.2 |
| C-O | C[O] + NN1CCC([C]=O)C1 | 421.1 |
| C-C | CO[C]=O + NN1C[CH]CC1 | 382.6 |
| N-N | COC(=O)C1CC[N]C1 + [NH2] | 254.3 |
| C-H | [CH2]OC(=O)C1CCN(N)C1 + [H] | 416.2 |
| C-H | COC(=O)[C]1CCN(N)C1 + [H] | 377.2 |
| C-H | COC(=O)C1[CH]CN(N)C1 + [H] | 412.9 |
| C-H | COC(=O)C1C[CH]N(N)C1 + [H] | 385.8 |
| N-H | COC(=O)C1CCN([NH])C1 + [H] | 340.0 |
| C-H | COC(=O)C1[CH]N(N)CC1 + [H] | 381.2 |